Bonds broken and formed (calculated, gas phase, 298.15 K, bond dissociation enthalpies in kJ/mol, from a machine-learned potential, ±3 kJ/mol)

O=C(O)C(NC(F)F)c1ccccc1 + Br -> FC(F)Br + NC(C(=O)O)c1ccccc1: ΔH 53 kJ/mol
  broken: C-N in O=C(O)C(NC(F)F)c1ccccc1 405, Br-H in Br 365
  formed: C-Br in FC(F)Br 293, N-H in NC(C(=O)O)c1ccccc1 424

O=C(O)C(NCl)c1ccc(F)cc1 + ClCl -> O=C(O)C(NCl)c1ccc(F)cc1Cl + Cl: ΔH -116 kJ/mol
  broken: C-H in O=C(O)C(NCl)c1ccc(F)cc1 475, Cl-Cl in ClCl 242
  formed: C-Cl in O=C(O)C(NCl)c1ccc(F)cc1Cl 402, H-Cl in Cl 431